# Reaction thermochemistry, computed (isolated molecules, 298.15 K, ±0.03 eV)

reaction	type	heat of reaction (eV)
C=CC(NC(C)=O)OC(C)=O + methane, C → C=CC(NC=O)OC(C)=O + ethane, CC	exchange of groups with methane	0.402